Enthalpies of isomers, calculated (gas phase, 298.15 K)

C13H13BrO (±0.7 kcal/mol)

isomer: relative enthalpy (kcal/mol)
COc1ccc([C@@H]2C=C[C@H](Br)C=C2)cc1: 17.6
Br[C@H](CCc1ccccc1)c1ccco1: 1.8
Br[C@H](CCc1ccco1)c1ccccc1: 1.1
Cc1ccc(C[C@H](Br)c2ccco2)cc1: 0.0

C7H13NOS (±0.2 kcal/mol)

C1C[C@H]2CNCS[C@H]2CO1: 1.7
C1C[C@H]2CNCS[C@@H]2CO1: 0.0

C11H16O2 (±0.2 kcal/mol)

C=CC[C@H]1COC(=O)[C@H]1C1CCC1: 0.6
C=CC[C@H]1COC(=O)[C@@H]1C1CCC1: 0.0

C9H16FN3O4S (±0.3 kcal/mol)

CC(=O)S[C@H]1CN[C@H](NO)[C@]1([C@H](C)CF)[N+](=O)[O-]: 3.0
CC(=O)S[C@H]1CN[C@@H](NO)[C@]1([C@H](C)CF)[N+](=O)[O-]: 1.4
CC(=O)S[C@H]1CN[C@H](NO)[C@@]1([C@H](C)CF)[N+](=O)[O-]: 1.1
CC(=O)S[C@H]1CN[C@@H](NO)[C@]1([C@@H](C)CF)[N+](=O)[O-]: 0.0